Computed geometry of O=C1O[C@@H]([N+](=O)[O-])C[C@H]1C(F)(F)F, C5H4F3NO4 (gas phase, Å, at the energy minimum)

Rotational constants (GHz): 1.499, 0.533, 0.468

17
O=C1O[C@@H]([N+](=O)[O-])C[C@H]1C(F)(F)F
O 0.0797 -0.2179 2.6761
C -0.1014 0.1036 1.5505
O 0.1661 1.3682 1.0939
C -0.0547 1.4858 -0.2782
N 1.1952 2.0418 -0.9193
O 1.0049 2.7871 -1.8668
O 2.2654 1.6646 -0.4901
C -0.3237 0.0863 -0.8405
C -0.7025 -0.7019 0.4050
C -0.2175 -2.1335 0.3845
F -0.6771 -2.7512 -0.7120
F -0.6408 -2.8138 1.4408
F 1.1140 -2.1970 0.3502
H -0.8257 2.2214 -0.4826
H -1.0947 0.0984 -1.6023
H 0.5943 -0.3120 -1.2695
H -1.7814 -0.7299 0.5604